**Computed isomers (gas phase, 298.15 K)**

C6H11BrO2S (±0.8 kJ/mol)

{"isomer": "CS[C@@H]1COC[C@H](Br)[C@H]1O", "delta_h_relative_to_the_lowest_isomer_listed_kj_per_mol": 0.0}
{"isomer": "CS[C@@H]1COC[C@@H](Br)[C@H]1O", "delta_h_relative_to_the_lowest_isomer_listed_kj_per_mol": 3.1}
{"isomer": "CS[C@@H]1COC[C@H](Br)[C@@H]1O", "delta_h_relative_to_the_lowest_isomer_listed_kj_per_mol": 4.1}
{"isomer": "CS[C@@H]1COC[C@@H](Br)[C@@H]1O", "delta_h_relative_to_the_lowest_isomer_listed_kj_per_mol": 4.5}

C7H8BrF3O3 (±1 kJ/mol)

{"isomer": "O=C[C@@]1(OC(F)(F)F)CC[C@@H](Br)OC1", "delta_h_relative_to_the_lowest_isomer_listed_kj_per_mol": 0.0}
{"isomer": "O=C[C@@]1(OC(F)(F)F)CC[C@H](Br)OC1", "delta_h_relative_to_the_lowest_isomer_listed_kj_per_mol": 2.4}

C9H9NO (±0.9 kJ/mol)

{"isomer": "C=C/C(=N\\O)c1ccccc1", "delta_h_relative_to_the_lowest_isomer_listed_kj_per_mol": 0.0}
{"isomer": "C=C/C(=N/O)c1ccccc1", "delta_h_relative_to_the_lowest_isomer_listed_kj_per_mol": 0.7}

C6H7NO5 (±2 kJ/mol)

{"isomer": "O=C(O)C/C=N\\C(=O)CC(=O)O", "delta_h_relative_to_the_lowest_isomer_listed_kj_per_mol": 0.0}
{"isomer": "CC(=O)OCOC(=O)[C@@H](O)C#N", "delta_h_relative_to_the_lowest_isomer_listed_kj_per_mol": 85.5}
{"isomer": "CC(=O)CC(=O)CC(=O)[N+](=O)[O-]", "delta_h_relative_to_the_lowest_isomer_listed_kj_per_mol": 359.0}

C9H11NO2 (±0.9 kJ/mol)

{"isomer": "O=[N+]([O-])/C=C/C=C/C=C/C1CC1", "delta_h_relative_to_the_lowest_isomer_listed_kj_per_mol": 0.0}
{"isomer": "O=[N+]([O-])/C=C/C=C\\C=C/C1CC1", "delta_h_relative_to_the_lowest_isomer_listed_kj_per_mol": 5.8}
{"isomer": "O=[N+]([O-])/C=C/C=C\\C=C\\C1CC1", "delta_h_relative_to_the_lowest_isomer_listed_kj_per_mol": 5.9}
{"isomer": "O=[N+]([O-])/C=C/C=C/C=C\\C1CC1", "delta_h_relative_to_the_lowest_isomer_listed_kj_per_mol": 7.2}

C7H10N2S (±1.9 kJ/mol)

{"isomer": "CNc1cncc(S)c1C", "delta_h_relative_to_the_lowest_isomer_listed_kj_per_mol": 0.0}
{"isomer": "NCc1nc(C2CC2)cs1", "delta_h_relative_to_the_lowest_isomer_listed_kj_per_mol": 64.9}
{"isomer": "C[C@@H](c1ccn[nH]1)[C@H]1CS1", "delta_h_relative_to_the_lowest_isomer_listed_kj_per_mol": 68.3}